## Computed electron affinities of radicals (isolated molecules, 298.15 K, machine-learned potential, ±0.018 eV)

| radical | anion | electron affinity (eV) |
| --- | --- | --- |
| CC(C)(N)C[NH] | CC(C)(N)C[NH-] | 1.007 |
| CC(C)([NH])CN | CC(C)([NH-])CN | 1.110 |
| O=C1[CH]C(S)N1 | O=C1[CH-]C(S)N1 | 2.136 |
| CS(=O)(=O)[CH]C=CCF | CS(=O)(=O)[CH-]C=CCF | 2.415 |
| [CH2]S(=O)(=O)CC=CCF | [CH2-]S(=O)(=O)CC=CCF | 2.476 |
| O=C1CC([S])N1 | O=C1CC([S-])N1 | 2.729 |
| O=C1CC(S)[N]1 | O=C1CC(S)[N-]1 | 3.144 |